Calculated positions (Å) and forces (eV/Å, ±0.009), one bond to hydrogen stretched or pressed. Atoms in the order of the SMILES, hydrogens last

molecule,bond,relaxed length (Å),length (Å),"force on H, away from its neighbour (eV/Å)",energy above the relaxed shape (eV)
OB(O)[C@H](Br)CCC1CCC1,C11–H24,1.088,1.196,-2.619,0.157
C(=C/c1cccc(C2CC2)c1)/c1ccccc1,C17–H33,1.081,1.404,-4.769,1.038
C=C[C@@H]1CC[C@@H](CC)CC1,C7–H21,1.094,1.421,-4.260,0.948
CC(=O)CC(O)(O)CCCO,C1–H14,1.085,0.954,6.557,0.376
CC(=O)/C=C\C(=O)CP(C)C,C10–H20,1.088,1.198,-2.667,0.160
OB(O)[C@H]1C=C1c1ccncc1,C8–H17,1.081,1.189,-2.808,0.169

OB(O)[C@H](Br)CCC1CCC1:

O1: at (-0.122, -1.118, 2.474); force (0.022, -0.002, 0.016)
B2: at (-1.475, -1.081, 2.364); force (-0.006, 0.004, 0.013)
O3: at (-2.221, -1.152, 3.501); force (0.010, 0.006, 0.003)
C4: at (-2.109, -0.944, 0.917); force (-0.024, 0.004, 0.001)
Br5: at (-3.194, -2.583, 0.693); force (0.001, 0.001, 0.001)
C6: at (-1.134, -0.809, -0.237); force (0.021, 0.003, 0.001)
C7: at (-0.494, 0.577, -0.259); force (0.006, -0.036, -0.006)
C8: at (0.584, 0.678, -1.317); force (-0.038, -0.061, -0.025)
C9: at (1.442, 1.961, -1.385); force (0.024, -0.018, 0.045)
C10: at (2.665, 1.074, -1.704); force (-0.003, -0.064, -0.071)
C11: at (1.891, -0.123, -1.110); force (0.195, -2.057, -1.139)
H12: at (0.156, -1.239, 3.386); force (-0.011, 0.007, -0.018)
H13: at (-3.161, -1.232, 3.333); force (-0.014, -0.007, -0.006)
H14: at (-2.856, -0.152, 0.878); force (0.010, -0.006, 0.003)
H15: at (-1.653, -0.982, -1.181); force (-0.009, -0.002, -0.017)
H16: at (-0.359, -1.572, -0.147); force (0.001, 0.005, 0.001)
H17: at (-0.050, 0.795, 0.715); force (0.002, 0.004, -0.003)
H18: at (-1.265, 1.333, -0.442); force (0.001, 0.003, 0.005)
H19: at (0.168, 0.458, -2.304); force (0.000, 0.007, 0.006)
H20: at (1.159, 2.728, -2.104); force (0.006, -0.009, -0.003)
H21: at (1.530, 2.414, -0.397); force (-0.002, -0.004, -0.009)
H22: at (2.800, 0.961, -2.779); force (0.003, 0.013, 0.013)
H23: at (3.617, 1.339, -1.252); force (0.017, -0.005, 0.008)
H24: at (1.996, -1.186, -1.649); force (-0.221, 2.309, 1.217)
H25: at (2.097, -0.241, -0.045); force (0.007, -0.097, -0.035)

C(=C/c1cccc(C2CC2)c1)/c1ccccc1:

C1: at (-2.600, 0.355, 0.955); force (-0.015, 0.009, -0.009)
C2: at (-2.665, -0.505, -0.074); force (-0.005, -0.001, -0.011)
C3: at (-1.539, -1.131, -0.788); force (-0.035, -0.005, -0.007)
C4: at (-1.649, -2.451, -1.234); force (0.011, 0.001, -0.010)
C5: at (-0.585, -3.054, -1.893); force (-0.012, -0.015, 0.006)
C6: at (0.589, -2.347, -2.124); force (-0.007, 0.018, 0.000)
C7: at (0.710, -1.018, -1.713); force (-0.025, 0.015, 0.024)
C8: at (1.969, -0.275, -1.962); force (0.010, -0.012, -0.018)
C9: at (1.944, 1.205, -2.253); force (-0.006, -0.009, 0.008)
C10: at (2.477, 0.715, -0.942); force (0.015, 0.001, -0.029)
C11: at (-0.367, -0.425, -1.055); force (0.041, 0.018, -0.040)
C12: at (-1.389, 0.789, 1.679); force (-0.124, -0.372, -0.133)
C13: at (-1.224, 2.134, 2.015); force (0.068, 0.013, 0.039)
C14: at (-0.089, 2.566, 2.691); force (0.026, -0.010, 0.016)
C15: at (0.891, 1.651, 3.062); force (-0.098, 0.054, -0.048)
C16: at (0.723, 0.303, 2.757); force (0.055, -0.365, -0.029)
C17: at (-0.406, -0.125, 2.073); force (-0.455, -3.951, -0.843)
H18: at (-3.533, 0.778, 1.310); force (0.003, 0.001, 0.001)
H19: at (-3.653, -0.771, -0.436); force (0.019, 0.011, 0.011)
H20: at (-2.561, -3.003, -1.051); force (-0.002, -0.001, 0.001)
H21: at (-0.670, -4.079, -2.227); force (0.000, 0.008, 0.002)
H22: at (1.414, -2.822, -2.637); force (0.010, -0.008, -0.001)
H23: at (2.724, -0.846, -2.487); force (-0.010, 0.011, 0.012)
H24: at (0.975, 1.682, -2.259); force (0.002, 0.002, 0.003)
H25: at (2.645, 1.582, -2.980); force (0.005, 0.003, -0.008)
H26: at (3.543, 0.762, -0.779); force (-0.005, -0.002, 0.002)
H27: at (1.869, 0.859, -0.061); force (-0.006, 0.001, 0.022)
H28: at (-0.299, 0.607, -0.735); force (-0.004, -0.015, 0.002)
H29: at (-1.987, 2.849, 1.731); force (0.007, -0.034, -0.007)
H30: at (0.029, 3.613, 2.932); force (-0.003, 0.011, 0.002)
H31: at (1.772, 1.984, 3.593); force (0.003, -0.025, -0.005)
H32: at (1.473, -0.417, 3.055); force (-0.011, 0.032, 0.003)
H33: at (-0.571, -1.485, 1.766); force (0.551, 4.620, 1.048)

C=C[C@@H]1CC[C@@H](CC)CC1:

C1: at (3.658, -1.939, 0.837); force (-0.020, 0.006, 0.019)
C2: at (2.721, -1.543, -0.023); force (0.005, 0.004, 0.015)
C3: at (1.438, -0.872, 0.354); force (-0.010, -0.012, -0.013)
C4: at (0.231, -1.699, -0.096); force (-0.014, -0.004, 0.016)
C5: at (-1.082, -1.008, 0.250); force (0.038, -0.021, 0.040)
C6: at (-1.174, 0.395, -0.344); force (-0.018, 0.058, 0.453)
C7: at (-2.496, 1.054, 0.037); force (-0.010, 0.446, 3.210)
C8: at (-2.745, 2.398, -0.635); force (0.019, 0.063, 0.348)
C9: at (0.035, 1.219, 0.090); force (0.044, 0.013, 0.011)
C10: at (1.352, 0.530, -0.252); force (0.018, 0.004, -0.010)
H11: at (4.566, -2.419, 0.503); force (0.006, -0.001, -0.001)
H12: at (3.536, -1.791, 1.903); force (0.003, -0.003, -0.018)
H13: at (2.875, -1.707, -1.086); force (-0.001, -0.001, -0.017)
H14: at (1.403, -0.779, 1.445); force (0.004, 0.001, 0.007)
H15: at (0.291, -1.845, -1.180); force (0.013, -0.009, -0.023)
H16: at (0.273, -2.690, 0.360); force (-0.001, 0.014, -0.008)
H17: at (-1.926, -1.610, -0.092); force (-0.013, -0.006, -0.001)
H18: at (-1.172, -0.931, 1.341); force (-0.008, 0.019, -0.047)
H19: at (-1.143, 0.300, -1.438); force (-0.086, 0.041, -0.009)
H20: at (-3.310, 0.370, -0.216); force (-0.017, 0.035, 0.319)
H21: at (-2.531, 1.212, 1.449); force (0.084, -0.511, -4.229)
H22: at (-2.680, 2.308, -1.720); force (0.016, -0.088, 0.005)
H23: at (-2.019, 3.147, -0.320); force (-0.017, -0.016, -0.023)
H24: at (-3.735, 2.780, -0.391); force (0.004, -0.012, -0.002)
H25: at (-0.021, 1.374, 1.173); force (-0.030, -0.014, -0.019)
H26: at (0.010, 2.207, -0.371); force (-0.001, -0.004, -0.003)
H27: at (1.446, 0.446, -1.340); force (0.008, -0.002, -0.016)
H28: at (2.197, 1.130, 0.092); force (-0.017, -0.001, -0.003)

CC(=O)CC(O)(O)CCCO:

C1: at (1.883, 1.300, -3.035); force (1.867, -2.500, 5.425)
C2: at (0.803, 1.408, -2.002); force (0.049, -0.041, 0.106)
O3: at (-0.300, 1.849, -2.271); force (0.062, -0.011, -0.026)
C4: at (1.132, 0.944, -0.597); force (-0.057, 0.008, -0.008)
C5: at (0.046, 0.019, -0.047); force (0.030, -0.011, -0.013)
O6: at (-1.196, 0.675, -0.004); force (-0.001, 0.023, -0.022)
O7: at (0.010, -1.061, -0.964); force (-0.017, -0.002, 0.010)
C8: at (0.379, -0.445, 1.363); force (0.004, -0.023, 0.036)
C9: at (-0.488, -1.575, 1.922); force (0.012, 0.028, -0.015)
C10: at (-1.987, -1.289, 1.968); force (-0.003, -0.012, 0.000)
O11: at (-2.286, -0.027, 2.527); force (-0.004, 0.033, -0.023)
H12: at (2.123, 0.246, -3.173); force (0.031, -0.035, 0.085)
H13: at (2.788, 1.795, -2.682); force (0.016, -0.045, 0.071)
H14: at (1.593, 1.682, -3.860); force (-1.987, 2.629, -5.669)
H15: at (2.090, 0.427, -0.582); force (0.000, -0.007, -0.006)
H16: at (1.201, 1.823, 0.045); force (0.007, 0.003, 0.014)
H17: at (-1.271, 1.185, -0.827); force (-0.007, -0.012, 0.021)
H18: at (-0.754, -1.601, -0.741); force (0.011, 0.005, -0.004)
H19: at (0.314, 0.422, 2.022); force (-0.003, -0.003, -0.003)
H20: at (1.418, -0.780, 1.365); force (-0.012, 0.006, -0.007)
H21: at (-0.321, -2.492, 1.352); force (0.003, -0.009, -0.001)
H22: at (-0.140, -1.774, 2.936); force (-0.004, 0.006, -0.001)
H23: at (-2.473, -2.033, 2.597); force (0.001, -0.004, -0.002)
H24: at (-2.425, -1.367, 0.969); force (0.006, -0.004, 0.003)
H25: at (-2.102, 0.615, 1.833); force (-0.002, -0.021, 0.026)

CC(=O)/C=C\C(=O)CP(C)C:

C1: at (-1.168, 4.130, -0.080); force (0.000, -0.002, -0.011)
C2: at (-0.794, 2.723, 0.292); force (-0.015, 0.018, -0.001)
O3: at (0.329, 2.420, 0.645); force (0.021, -0.004, 0.000)
C4: at (-1.871, 1.705, 0.207); force (-0.020, -0.029, -0.003)
C5: at (-1.659, 0.423, 0.520); force (-0.004, -0.007, 0.013)
C6: at (-0.368, -0.144, 1.042); force (0.008, 0.012, -0.020)
O7: at (-0.284, -0.425, 2.218); force (-0.010, 0.012, 0.016)
C8: at (0.696, -0.501, 0.047); force (0.000, -0.020, 0.004)
P9: at (0.303, -2.171, -0.672); force (-0.048, 0.025, 0.060)
C10: at (0.824, -3.217, 0.741); force (-1.492, 0.387, 1.838)
C11: at (1.782, -2.343, -1.744); force (0.004, -0.025, 0.019)
H12: at (-1.551, 4.156, -1.101); force (0.002, 0.000, 0.003)
H13: at (-0.305, 4.781, 0.011); force (0.009, 0.003, -0.001)
H14: at (-1.968, 4.481, 0.573); force (-0.008, 0.002, 0.005)
H15: at (-2.855, 2.030, -0.108); force (0.014, 0.003, -0.002)
H16: at (-2.474, -0.289, 0.462); force (0.002, 0.008, -0.001)
H17: at (1.665, -0.513, 0.547); force (-0.009, 0.000, -0.004)
H18: at (0.707, 0.219, -0.771); force (0.001, 0.006, 0.006)
H19: at (1.850, -3.005, 1.042); force (-0.032, 0.025, 0.087)
H20: at (0.101, -3.017, 1.675); force (1.621, -0.443, -2.071)
H21: at (0.740, -4.267, 0.461); force (-0.054, 0.015, 0.070)
H22: at (1.818, -3.358, -2.138); force (0.007, 0.007, -0.004)
H23: at (2.703, -2.142, -1.196); force (0.011, 0.001, 0.002)
H24: at (1.710, -1.657, -2.586); force (-0.008, 0.006, -0.006)

OB(O)[C@H]1C=C1c1ccncc1:

O1: at (-0.665, -2.960, 2.430); force (0.008, -0.023, -0.012)
B2: at (0.170, -2.137, 1.738); force (-0.006, 0.003, -0.001)
O3: at (1.069, -2.698, 0.874); force (0.010, 0.016, -0.010)
C4: at (0.072, -0.595, 1.947); force (0.016, -0.025, -0.004)
C5: at (1.323, 0.266, 1.757); force (-0.006, 0.012, -0.011)
C6: at (0.451, 0.338, 0.803); force (0.024, -0.003, 0.021)
C7: at (-0.026, 0.847, -0.459); force (-0.020, -0.058, 0.071)
C8: at (-1.268, 0.454, -0.952); force (-1.534, -1.662, 1.318)
C9: at (-1.695, 0.961, -2.174); force (-0.059, -0.043, 0.015)
N10: at (-0.979, 1.810, -2.916); force (-0.015, -0.031, 0.040)
C11: at (0.213, 2.180, -2.433); force (0.042, 0.018, 0.002)
C12: at (0.730, 1.735, -1.226); force (-0.057, -0.007, -0.023)
H13: at (-0.511, -3.883, 2.216); force (-0.005, 0.031, 0.007)
H14: at (1.603, -2.037, 0.427); force (-0.009, -0.017, 0.015)
H15: at (-0.670, -0.226, 2.651); force (-0.012, 0.014, 0.011)
H16: at (2.245, 0.569, 2.215); force (-0.005, -0.004, -0.007)
H17: at (-1.947, -0.302, -0.334); force (1.615, 1.783, -1.448)
H18: at (-2.656, 0.672, -2.577); force (0.001, 0.000, 0.003)
H19: at (0.779, 2.867, -3.048); force (-0.005, -0.003, 0.008)
H20: at (1.699, 2.071, -0.885); force (0.016, 0.002, 0.007)